Conformers, computed (gas phase, atoms numbered as in the SMILES, hydrogens last, ±0.004 eV):

**COCc1nn[nH]c1B(O)OC(F)(F)/C(F)=N/O**

conformer  shape                                                                                                                           energy above the lowest (eV)
1          C1-O2-C3-C4 -70°; O2-C3-C4-N5 127°; N7-C8-B9-O10 -160°; C8-B9-O10-H25 4°; C8-B9-O11-C12 3°; hydrogen bond O10-H···O2 1.75 Å     0.000
2          C1-O2-C3-C4 -70°; O2-C3-C4-N5 127°; N7-C8-B9-O10 -161°; C8-B9-O10-H25 4°; C8-B9-O11-C12 5°; hydrogen bond O10-H···O2 1.75 Å     0.009
3          C1-O2-C3-C4 -70°; O2-C3-C4-N5 127°; N7-C8-B9-O10 -160°; C8-B9-O10-H25 4°; C8-B9-O11-C12 6°; hydrogen bond O10-H···O2 1.75 Å     0.127
4          C1-O2-C3-C4 69°; O2-C3-C4-N5 -102°; N7-C8-B9-O10 5°; C8-B9-O10-H25 -177°; C8-B9-O11-C12 -172°                                   0.181
5          C1-O2-C3-C4 -72°; O2-C3-C4-N5 95°; N7-C8-B9-O10 175°; C8-B9-O10-H25 176°; C8-B9-O11-C12 174°; hydrogen bond O10-H···N17 2.16 Å  0.208

**CC(=O)CCC(=O)OC(=O)CC=O**

conformer  shape                                                                                        energy above the lowest (eV)
1          C1-C2-C4-C5 176°; C2-C4-C5-C6 61°; C4-C5-C6-O7 36°; C5-C6-O8-C9 166°; C6-O8-C9-O10 140°      0.000
2          C1-C2-C4-C5 170°; C2-C4-C5-C6 -67°; C4-C5-C6-O7 -11°; C5-C6-O8-C9 159°; C6-O8-C9-O10 162°    0.003
3          C1-C2-C4-C5 180°; C2-C4-C5-C6 -60°; C4-C5-C6-O7 -35°; C5-C6-O8-C9 -161°; C6-O8-C9-O10 -149°  0.006
4          C1-C2-C4-C5 168°; C2-C4-C5-C6 -67°; C4-C5-C6-O7 -12°; C5-C6-O8-C9 171°; C6-O8-C9-O10 143°    0.065

**COC(=O)CCc1ccc(C)cc1**

conformer  shape                                                                  energy above the lowest (eV)
1          C1-O2-C3-O4 1°; O2-C3-C5-C6 -146°; C3-C5-C6-C7 69°; C5-C6-C7-C8 84°    0.000
2          C1-O2-C3-O4 1°; O2-C3-C5-C6 132°; C3-C5-C6-C7 -64°; C5-C6-C7-C8 95°    0.003
3          C1-O2-C3-O4 0°; O2-C3-C5-C6 -180°; C3-C5-C6-C7 -180°; C5-C6-C7-C8 90°  0.021
4          C1-O2-C3-O4 0°; O2-C3-C5-C6 178°; C3-C5-C6-C7 180°; C5-C6-C7-C8 -86°   0.021
5          C1-O2-C3-O4 -2°; O2-C3-C5-C6 -50°; C3-C5-C6-C7 -57°; C5-C6-C7-C8 -74°  0.036

**COCC[P@@](C)O[C@@](C)(CC(=O)O[C@@H](C)C(=O)OC)n1cnnn1**

conformer  shape                                                                                     energy above the lowest (eV)
1          C1-O2-C3-C4 178°; O2-C3-C4-P5 -57°; C3-C4-P5-C6 95°; C4-P5-O7-C8 124°; P5-O7-C8-C9 67°    0.000
2          C1-O2-C3-C4 179°; O2-C3-C4-P5 -60°; C3-C4-P5-C6 92°; C4-P5-O7-C8 146°; P5-O7-C8-C9 -166°  0.018
3          C1-O2-C3-C4 -179°; O2-C3-C4-P5 48°; C3-C4-P5-C6 57°; C4-P5-O7-C8 118°; P5-O7-C8-C9 -63°   0.086
4          C1-O2-C3-C4 179°; O2-C3-C4-P5 -58°; C3-C4-P5-C6 93°; C4-P5-O7-C8 135°; P5-O7-C8-C9 -149°  0.113